# Calculated proton affinities (gas phase, 298.15 K, ±0.5 kcal/mol)

## O=C(Cl)CCCO

ion formed	atom	proton affinity (kcal/mol)
O=C(Cl)CCC[OH2+]	O	199.9

## O=C(Cl)CO

ion formed	atom	proton affinity (kcal/mol)
O=C(Cl)C[OH2+]	O	174.9

## O=C(Cl)C[SiH3]

ion formed	atom	proton affinity (kcal/mol)
[OH+]=C(Cl)C[SiH3]	O	184.5

## O=C(Cl)Cc1ccc(F)cc1

ion formed	atom	proton affinity (kcal/mol)
[OH+]=C(Cl)Cc1ccc(F)cc1	O	184.1

## O=C(Cl)Cc1ccccc1

ion formed	atom	proton affinity (kcal/mol)
[OH+]=C(Cl)Cc1ccccc1	O	186.7

## O=C(F)CCCO

ion formed	atom	proton affinity (kcal/mol)
O=C(F)CCC[OH2+]	O	198.4

## O=C(F)CCc1ccccc1

ion formed	atom	proton affinity (kcal/mol)
[OH+]=C(F)CCc1ccccc1	O	186.8

## O=C(F)CF

ion formed	atom	proton affinity (kcal/mol)
[OH+]=C(F)CF	O	165.5

## O=C(O)C(=O)CC1CO1

ion formed	atom	proton affinity (kcal/mol)
O=C(O)C(=O)CC1C[OH+]1	O	197.8
O=C(CC1CO1)C(O)=[OH+]	O	197.4
O=C([OH2+])C(=O)CC1CO1	O	171.2

## O=C(O)C(=O)CCCO

ion formed	atom	proton affinity (kcal/mol)
O=C(CCCO)C(O)=[OH+]	O	201.0
O=C(O)C(=O)CCC[OH2+]	O	200.3

## O=C(O)C(=O)CCO

ion formed	atom	proton affinity (kcal/mol)
O=C(CCO)C(O)=[OH+]	O	197.9
O=C(O)C(=[OH+])CCO	O	192.2
O=C([OH2+])C(=O)CCO	O	170.8